Enthalpies of homolysis of C#CCCCO[N+](=O)[O-], computed (isolated molecules, 298.15 K, some bonds left out, from a machine-learned potential, ±2 kJ/mol):

| bond | radicals formed | enthalpy of homolysis (kJ/mol) |
| --- | --- | --- |
| N-O | C#CCCC[O] + O=[N+][O-] | 173.3 |
| C-C | C#C[CH2] + [CH2]CO[N+](=O)[O-] | 334.0 |
| C-O | C#CCC[CH2] + [O][N+](=O)[O-] | 350.4 |
| C-H | C#C[CH]CCO[N+](=O)[O-] + [H] | 376.9 |
| C-C | C#CC[CH2] + [CH2]O[N+](=O)[O-] | 383.0 |
| C-H | C#CC[CH]CO[N+](=O)[O-] + [H] | 422.1 |
| C-C | [C]#C + [CH2]CCO[N+](=O)[O-] | 526.0 |
| C-H | [C]#CCCCO[N+](=O)[O-] + [H] | 558.2 |